Isomers, computed (isolated molecules, 298.15 K)

C7H10N2O2 (±0.5 kcal/mol):

| isomer | ΔH relative to the lowest isomer listed (kcal/mol) |
| --- | --- |
| C=C(C)[C@@H]1C(=O)NC(=O)[C@H]1N | 0.0 |
| CC(=O)[C@@H]1CO[C@@H](C=[N+]=[N-])C1 | 59.8 |
| N[C@@H]1C(=O)NC(=O)[C@H]1C1CC1 | 9.3 |
| CC(=O)N[C@@H]1CO[C@H](C#N)C1 | 16.1 |
| C=C[C@@H]1C(=O)NC(=O)[C@H]1CN | 1.9 |

C10H11NO3 (±0.2 kcal/mol):

| isomer | ΔH relative to the lowest isomer listed (kcal/mol) |
| --- | --- |
| O=C(Cc1ccncc1)[C@@H](O)[C@@H]1CO1 | 0.0 |
| O=C(Cc1ccncc1)[C@@H](O)[C@H]1CO1 | 1.4 |

C7H13NOS (±0.2 kcal/mol):

| isomer | ΔH relative to the lowest isomer listed (kcal/mol) |
| --- | --- |
| CS[C@@H]1CCC[C@@H](C=O)N1 | 0.0 |
| CS[C@@H]1CCC[C@H](C=O)N1 | 1.3 |

C8H13N5OSSi (±0.3 kcal/mol):

| isomer | ΔH relative to the lowest isomer listed (kcal/mol) |
| --- | --- |
| CS[C@@H](/C=N\O)[Si@](C)(CC#N)c1nnc[nH]1 | 1.6 |
| CS[C@@H](/C=N/O)[Si@](C)(CC#N)c1nnc[nH]1 | 1.2 |
| CS[C@@H](/C=N/O)[Si@@](C)(CC#N)c1nnc[nH]1 | 0.0 |
| CS[C@@H](/C=N\O)[Si@@](C)(CC#N)c1nnc[nH]1 | 0.1 |

C11H18N8O2SSi (±0.3 kcal/mol):

| isomer | ΔH relative to the lowest isomer listed (kcal/mol) |
| --- | --- |
| C[Si](C)(C)[C@@H](NCc1cncs1)C(=O)N(/C=N\O)c1nnn[nH]1 | 2.1 |
| C[Si](C)(C)[C@@H](NCc1cncs1)C(=O)N(/C=N/O)c1nnn[nH]1 | 0.0 |

C12H18O3 (±0.2 kcal/mol):

| isomer | ΔH relative to the lowest isomer listed (kcal/mol) |
| --- | --- |
| OCCC[C@@H](O)[C@H](O)Cc1ccccc1 | 0.0 |
| OCCC[C@@H](O)[C@@H](O)Cc1ccccc1 | 3.5 |

C12H11FO2 (±0.2 kcal/mol):

| isomer | ΔH relative to the lowest isomer listed (kcal/mol) |
| --- | --- |
| O=C(O)[C@@H]1C[C@@H]1/C=C\c1ccc(F)cc1 | 1.9 |
| O=C(O)[C@@H]1C[C@H]1/C=C\c1ccc(F)cc1 | 1.6 |
| O=C(O)[C@@H]1C[C@@H]1/C=C/c1ccc(F)cc1 | 0.0 |
| O=C(O)[C@@H]1C[C@H]1/C=C/c1ccc(F)cc1 | 0.4 |

C9H16O3 (±0.5 kcal/mol):

| isomer | ΔH relative to the lowest isomer listed (kcal/mol) |
| --- | --- |
| C=C(C)C(C[C@@H]1CO1)(OC)OC | 30.1 |
| C=CC[C@@H](O)CC(=O)CCOC | 0.0 |